Bonds broken and formed (calculated, gas phase, 298.15 K, bond dissociation enthalpies in kcal/mol, ±0.5 kcal/mol)

Cc1nccc(F)n1 + chloromethane (CCl) -> methane (C) + Fc1ccnc(CCl)n1; broken H-C in Cc1nccc(F)n1 92.5, C-Cl in chloromethane (CCl) 83.6; formed H-C in methane (C) 104.7, C-Cl in Fc1ccnc(CCl)n1 71.9; ΔH 176.1 - 176.6 = -0.5 kcal/mol

C=CCC(COC)=NO + ammonia (N) -> C=CCC(CN)=NO + methanol (CO); broken C-O in C=CCC(COC)=NO 72.4, N-H in ammonia (N) 107.2; formed C-N in C=CCC(CN)=NO 73.1, O-H in methanol (CO) 104.7; ΔH 179.6 - 177.8 = 1.8 kcal/mol

2-aminomethylthiophene (NCc1cccs1) + methane (C) -> CC(N)c1cccs1 + hydrogen ([H][H]); broken C-H in 2-aminomethylthiophene (NCc1cccs1) 78.6, C-H in methane (C) 104.7; formed C-C in CC(N)c1cccs1 70.0, H-H in hydrogen ([H][H]) 104.1; ΔH 183.3 - 174.1 = 9.2 kcal/mol